Conformers (computed, isolated molecules, atoms numbered as in the SMILES, hydrogens last, ±0.4 kJ/mol):

CC(=O)/C=C\C=N/c1ccc(C)cc1

| conformer | shape | relative energy (kJ/mol) |
| --- | --- | --- |
| 1 | C1-C2-C4-C5 -163°; C4-C5-C6-N7 -170°; C6-N7-C8-C9 -126° | 0.0 |
| 2 | C1-C2-C4-C5 -165°; C4-C5-C6-N7 -169°; C6-N7-C8-C9 -126° | 0.0 |
| 3 | C1-C2-C4-C5 10°; C4-C5-C6-N7 -167°; C6-N7-C8-C9 56° | 7.4 |
| 4 | C1-C2-C4-C5 10°; C4-C5-C6-N7 -168°; C6-N7-C8-C9 -128° | 7.5 |

CO/C(=C\[Si](C)(C)C)C(F)(F)c1nc(C#CCl)nn1C

| conformer | shape | relative energy (kJ/mol) |
| --- | --- | --- |
| 1 | C1-O2-C3-C4 -128°; C3-C4-Si5-C6 -66°; O2-C3-C9-F10 165°; C3-C9-C12-N13 -112° | 0.0 |
| 2 | C1-O2-C3-C4 -129°; C3-C4-Si5-C6 -68°; O2-C3-C9-F10 35°; C3-C9-C12-N13 -9° | 2.7 |
| 3 | C1-O2-C3-C4 -128°; C3-C4-Si5-C6 -67°; O2-C3-C9-F10 32°; C3-C9-C12-N13 1° | 2.8 |
| 4 | C1-O2-C3-C4 131°; C3-C4-Si5-C6 -54°; O2-C3-C9-F10 -38°; C3-C9-C12-N13 -102° | 3.0 |

O=C1N[C@H](c2ccccc2)[C@H]1C1CCC1

| conformer | shape | relative energy (kJ/mol) |
| --- | --- | --- |
| 1 | N3-C4-C5-C6 148°; C4-C11-C12-C13 56° | 0.0 |
| 2 | N3-C4-C5-C6 156°; C4-C11-C12-C13 56° | 0.1 |
| 3 | N3-C4-C5-C6 -29°; C4-C11-C12-C13 178° | 2.7 |
| 4 | N3-C4-C5-C6 -35°; C4-C11-C12-C13 -60° | 2.8 |
| 5 | N3-C4-C5-C6 147°; C4-C11-C12-C13 61° | 3.8 |

COC(CC#N)(NC(C)=O)OC

| conformer | shape | relative energy (kJ/mol) |
| --- | --- | --- |
| 1 | C1-O2-C3-C4 64°; O2-C3-C4-C5 -76°; O2-C3-N7-C8 -180°; C3-N7-C8-C9 -177°; O2-C3-O11-C12 -61° | 0.0 |
| 2 | C1-O2-C3-C4 61°; O2-C3-C4-C5 55°; O2-C3-N7-C8 -154°; C3-N7-C8-C9 167°; O2-C3-O11-C12 -166° | 6.0 |
| 3 | C1-O2-C3-C4 179°; O2-C3-C4-C5 165°; O2-C3-N7-C8 -67°; C3-N7-C8-C9 176°; O2-C3-O11-C12 166° | 8.0 |
| 4 | C1-O2-C3-C4 -59°; O2-C3-C4-C5 81°; O2-C3-N7-C8 -167°; C3-N7-C8-C9 4°; O2-C3-O11-C12 54° | 13.2 |
| 5 | C1-O2-C3-C4 -53°; O2-C3-C4-C5 81°; O2-C3-N7-C8 -176°; C3-N7-C8-C9 -166°; O2-C3-O11-C12 64° | 13.6 |

C=CCC(=S)OCc1ccc(C(F)(F)F)cc1

| conformer | shape | relative energy (kJ/mol) |
| --- | --- | --- |
| 1 | C1-C2-C3-C4 -113°; C2-C3-C4-S5 -94°; C3-C4-O6-C7 -173°; C4-O6-C7-C8 77°; O6-C7-C8-C9 -142° | 0.0 |
| 2 | C1-C2-C3-C4 112°; C2-C3-C4-S5 92°; C3-C4-O6-C7 175°; C4-O6-C7-C8 -176°; O6-C7-C8-C9 -102° | 2.0 |
| 3 | C1-C2-C3-C4 -116°; C2-C3-C4-S5 108°; C3-C4-O6-C7 177°; C4-O6-C7-C8 -180°; O6-C7-C8-C9 59° | 2.1 |
| 4 | C1-C2-C3-C4 8°; C2-C3-C4-S5 -96°; C3-C4-O6-C7 -174°; C4-O6-C7-C8 83°; O6-C7-C8-C9 -122° | 2.2 |
| 5 | C1-C2-C3-C4 -114°; C2-C3-C4-S5 -91°; C3-C4-O6-C7 -176°; C4-O6-C7-C8 -180°; O6-C7-C8-C9 -135° | 2.8 |

CS(=O)(=O)c1cnoc1OC(=O)[C@H]1CS[C@]2(C#N)N[C@@H]2C1

| conformer | shape | relative energy (kJ/mol) |
| --- | --- | --- |
| 1 | C1-S2-C5-C6 85°; O8-C9-O10-C11 -127°; C9-O10-C11-O12 13°; O10-C11-C13-C14 66° | 0.0 |
| 2 | C1-S2-C5-C6 84°; O8-C9-O10-C11 -129°; C9-O10-C11-O12 18°; O10-C11-C13-C14 169° | 4.3 |
| 3 | C1-S2-C5-C6 84°; O8-C9-O10-C11 -126°; C9-O10-C11-O12 12°; O10-C11-C13-C14 72° | 8.7 |
| 4 | C1-S2-C5-C6 85°; O8-C9-O10-C11 -125°; C9-O10-C11-O12 10°; O10-C11-C13-C14 -44° | 12.3 |